Computed geometry of C=C[C@H](CO)OC/C=C\C(C)(C)C, C11H20O2 (isolated molecules, Å, at the energy minimum)

Rotational constants (GHz): 1.297, 0.405, 0.363

33
C11H20O2
C 1.703 -0.463 -0.220
H 1.512 -0.710 1.819
C -2.330 -0.939 2.975
H 1.528 -1.919 -2.449
H 0.861 1.786 1.903
C 2.987 0.375 -2.128
H 1.134 2.165 -1.122
C -1.616 -0.348 1.773
H -2.258 -0.886 -0.829
O -1.419 -1.554 3.859
H -2.894 -0.146 3.478
H 2.356 -1.333 -0.197
H 2.955 0.705 -3.167
C 1.569 0.092 -1.617
H -0.071 -1.227 -2.162
H -3.030 -1.704 2.644
H 3.608 -0.519 -2.074
C 0.943 -1.000 -2.493
H 0.900 -0.672 -3.532
H -3.092 1.201 1.260
C -2.786 -0.040 -0.408
C 0.741 1.365 -1.749
C 1.211 -0.102 0.971
H -0.208 1.482 0.533
H 3.464 1.155 -1.534
H -0.715 -0.913 3.997
C 0.296 1.017 1.375
O -0.667 0.562 2.323
C -2.566 0.346 0.848
H -3.497 0.469 -1.041
H 0.777 1.706 -2.785
H -1.093 -1.148 1.239
H -0.304 1.196 -1.493